**Enthalpies of isomers of C10H10FNO2S (computed, isolated molecules, 298.15 K, ±0.011 eV)**

isomer: enthalpy above the lowest of these (eV)
- CSCC(=O)O/N=C\c1ccc(F)cc1: 0.094
- CSCC(=O)O/N=C/c1ccc(F)cc1: 0.000